A molecule relaxed and distorted: calculated positions (Å); atoms in the order of the SMILES, hydrogens last

CC(C)[C@@H]1C(=O)NC(=O)[C@@H]1c1ccco1

Relaxed:
C1: at (1.62, 0.71, -0.70)
C2: at (0.30, 1.31, -0.24)
C3: at (0.42, 2.83, -0.11)
C4: at (-0.21, 0.70, 1.08)
C5: at (0.90, 0.68, 2.12)
O6: at (1.39, 1.62, 2.70)
N7: at (1.32, -0.63, 2.26)
C8: at (0.58, -1.55, 1.53)
O9: at (0.85, -2.72, 1.42)
C10: at (-0.62, -0.79, 0.99)
C11: at (-1.11, -1.28, -0.32)
C12: at (-0.67, -2.19, -1.22)
C13: at (-1.61, -2.17, -2.30)
C14: at (-2.54, -1.25, -1.97)
O15: at (-2.26, -0.69, -0.76)
H16: at (1.89, 1.12, -1.67)
H17: at (1.57, -0.37, -0.81)
H18: at (2.43, 0.95, 0.00)
H19: at (-0.46, 1.09, -0.99)
H20: at (-0.54, 3.28, 0.16)
H21: at (1.14, 3.10, 0.66)
H22: at (0.74, 3.26, -1.05)
H23: at (-1.03, 1.31, 1.45)
H24: at (2.13, -0.89, 2.80)
H25: at (-1.41, -0.96, 1.73)
H26: at (0.20, -2.82, -1.11)
H27: at (-1.59, -2.76, -3.20)
H28: at (-3.43, -0.89, -2.45)

1.99 eV higher:
C1: at (1.66, 0.70, -0.73)
C2: at (0.29, 1.30, -0.31)
C3: at (0.46, 2.89, -0.13)
C4: at (-0.17, 0.68, 1.06)
C5: at (0.91, 0.68, 2.10)
O6: at (1.43, 1.56, 2.77)
N7: at (1.27, -0.56, 2.21)
C8: at (0.52, -1.56, 1.54)
O9: at (0.89, -2.73, 1.32)
C10: at (-0.59, -0.82, 0.98)
C11: at (-1.12, -1.34, -0.39)
C12: at (-0.72, -2.19, -1.22)
C13: at (-1.63, -2.20, -2.27)
C14: at (-2.53, -1.25, -1.96)
O15: at (-2.29, -0.70, -0.73)
H16: at (1.90, 1.13, -1.63)
H17: at (1.55, -0.38, -0.79)
H18: at (2.38, 0.96, 0.06)
H19: at (-0.46, 1.13, -0.95)
H20: at (-0.59, 3.33, 0.16)
H21: at (1.15, 3.10, 0.60)
H22: at (0.74, 3.24, -1.04)
H23: at (-0.99, 1.25, 1.41)
H24: at (2.12, -0.87, 2.80)
H25: at (-1.42, -0.96, 1.78)
H26: at (0.18, -2.81, -1.11)
H27: at (-1.65, -2.78, -3.18)
H28: at (-3.41, -0.89, -2.51)